**Reaction enthalpies from bond strengths, calculated (isolated molecules, 298.15 K, bond dissociation enthalpies in kJ/mol, machine-learned potential, ±2 kJ/mol)**

CCC(=O)c1cccc(SC)c1 + chlorine, ClCl -> CCC(=O)Cl + CSc1cccc(Cl)c1: ΔH -107.0 kJ/mol
  broken: C-C in CCC(=O)c1cccc(SC)c1 410.6, Cl-Cl in chlorine, ClCl 242.0
  formed: C-Cl in CCC(=O)Cl 354.6, C-Cl in CSc1cccc(Cl)c1 405.0

CCCC(=O)c1cccc(C(F)(F)F)c1 + ammonia, N -> NCC(=O)c1cccc(C(F)(F)F)c1 + ethane, CC: ΔH 39.4 kJ/mol
  broken: C-C in CCCC(=O)c1cccc(C(F)(F)F)c1 350.5, N-H in ammonia, N 448.6
  formed: C-N in NCC(=O)c1cccc(C(F)(F)F)c1 336.9, C-H in ethane, CC 422.8

CCCC(=O)c1cccc(C(N)=O)c1 + ammonia, N -> hydrazine, NN + CCCC(=O)c1cccc(C=O)c1: ΔH 207.1 kJ/mol
  broken: N-C in CCCC(=O)c1cccc(C(N)=O)c1 412.7, N-H in ammonia, N 448.6
  formed: N-N in hydrazine, NN 273.5, C-H in CCCC(=O)c1cccc(C=O)c1 380.7

CCCC(=O)c1cccc(N)c1 + ammonia, N -> NCCC(=O)c1cccc(N)c1 + methane, C: ΔH 21.7 kJ/mol
  broken: C-C in CCCC(=O)c1cccc(N)c1 374.5, N-H in ammonia, N 448.6
  formed: C-N in NCCC(=O)c1cccc(N)c1 363.4, C-H in methane, C 438.0